# Isomers of C10H11N3 (calculated, gas phase, 298.15 K, ±2 kJ/mol)

| isomer | ΔH relative to the lowest isomer listed (kJ/mol) |
| --- | --- |
| N#CC[C@H]1N[C@H]1c1ccc(N)cc1 | 0 |
| N#Cc1ccc([C@H]2N[C@@H]2CN)cc1 | 27 |
| Nc1ccc(N2C=CNC=C2)cc1 | 27 |
| N#Cc1ccc([C@H]2C[N@]2CN)cc1 | 31 |
| N#CC[N@]1C[C@H]1c1ccc(N)cc1 | 35 |